## Electron affinities of radicals (calculated, isolated molecules, 298.15 K, machine-learned potential, ±2 kJ/mol)

| radical | anion | electron affinity (kJ/mol) |
| --- | --- | --- |
| [CH2]C(=O)OC1C=CC2=CC=CC21 | [CH2-]C(=O)OC1C=CC2=CC=CC21 | 190.5 |